Enthalpies of isomers (calculated, isolated molecules, 298.15 K, ±1 kJ/mol):

C4H7ClFN

isomer	ΔH relative to the lowest isomer listed (kJ/mol)
FCC/N=C\CCl	15
FCC/N=C/CCl	0

C6H9NO2

isomer	ΔH relative to the lowest isomer listed (kJ/mol)
C=C/C=N\C(=O)CCO	2
C=C/C=N/C(=O)CCO	0

C14H21N

isomer	ΔH relative to the lowest isomer listed (kJ/mol)
C[C@H](c1ccccc1)[C@H]1CCCCNC1	1
C[C@H](c1ccccc1)[C@@H]1CCCCNC1	0

C11H6Cl2FN5OS

isomer	ΔH relative to the lowest isomer listed (kJ/mol)
C/C=C(/Cl)n1c(F)nnc1C#CNC(=O)c1cnsc1Cl	1
C/C=C(\Cl)n1c(F)nnc1C#CNC(=O)c1cnsc1Cl	0

C11H20ClNO

isomer	ΔH relative to the lowest isomer listed (kJ/mol)
CO[C@H]1C[C@H]2CCC[C@H](Cl)[C@H]2N(C)C1	25
CO[C@H]1C[C@H]2CCC[C@@H](Cl)[C@H]2N(C)C1	22
CO[C@H]1C[C@H]2CCC[C@@H](Cl)[C@@H]2N(C)C1	17
CO[C@H]1C[C@H]2CCC[C@H](Cl)[C@@H]2N(C)C1	0

C5H9NOS

isomer	ΔH relative to the lowest isomer listed (kJ/mol)
C1N[C@H]2SCC[C@@H]2O1	64
C1N[C@H]2SCC[C@H]2O1	0

C13H12N8O2

isomer	ΔH relative to the lowest isomer listed (kJ/mol)
C[C@H](c1nn[nH]n1)c1nc(/C=N\c2c[nH]cn2)ccc1C(=O)O	35
C[C@H](c1nn[nH]n1)c1nc(/C=N/c2c[nH]cn2)ccc1C(=O)O	0

C16H20ClF3N2OS

isomer	ΔH relative to the lowest isomer listed (kJ/mol)
N[C@H](c1ccccc1Cl)[C@H]1SCC[C@@H]2CN[C@@H](OC(F)(F)F)C[C@H]21	16
N[C@H](c1ccccc1Cl)[C@H]1SCC[C@H]2CN[C@@H](OC(F)(F)F)C[C@H]21	15
N[C@H](c1ccccc1Cl)[C@H]1SCC[C@@H]2CN[C@H](OC(F)(F)F)C[C@@H]21	13
N[C@H](c1ccccc1Cl)[C@H]1SCC[C@@H]2CN[C@H](OC(F)(F)F)C[C@H]21	0